Geometry and vibrations (calculated, gas phase, Å, at the energy minimum)

C[C@@H]1NC[C@]2(C)C[C@@H](CNc3nc([Si](C)(C)C)n[nH]3)C[C@H]2N1, C15H30N6Si

Harmonic vibrations (cm^-1): 12, 16, 27, 41, 58, 81, 91, 119, 133, 135, 155, 162, 167, 182, 185, 194, 202, 222, 229, 237, 251, 272, 289, 323, 342, 351, 358, 407, 411, 425, 429, 449, 460, 482, 523, 554, 566, 578, 641, 652, 680, 696, 709, 716, 726, 737, 750, 754, 762, 775, 784, 809, 839, 855, 867, 870, 872, 883, 916, 918, 957, 969, 990, 994, 1019, 1032, 1049, 1054, 1075, 1090, 1105, 1114, 1126, 1129, 1153, 1175, 1182, 1200, 1210, 1218, 1258, 1260, 1271, 1285, 1288, 1292, 1295, 1302, 1327, 1331, 1339, 1352, 1362, 1371, 1375, 1388, 1396, 1401, 1413, 1419, 1442, 1452, 1455, 1460, 1461, 1467, 1468, 1473, 1478, 1483, 1486, 1493, 1501, 1503, 1508, 1513, 1516, 1518, 1551, 1627, 3003, 3017, 3027, 3027, 3029, 3032, 3032, 3035, 3051, 3056, 3067, 3071, 3075, 3083, 3098, 3099, 3110, 3112, 3115, 3116, 3116, 3118, 3120, 3123, 3131, 3143, 3499, 3537, 3589, 3680
Zero-point energy: 286.0 kcal/mol
Entropy at 298.15 K (vibrations below 60 cm^-1 counted as 60): 687.3 J/(mol K)
Rotational constants (GHz): 0.538, 0.099, 0.095

52
C[C@@H]1NC[C@]2(C)C[C@@H](CNc3nc([Si](C)(C)C)n[nH]3)C[C@H]2N1 C15H30N6Si
H -0.391 3.753 4.740
C 1.759 -0.448 -2.181
H 0.063 2.338 -1.740
H -0.934 4.523 1.439
H -0.395 0.912 2.486
H -3.415 2.876 2.092
H 1.628 0.931 1.175
C 0.164 1.263 -1.585
C -0.378 -4.093 -4.179
H -2.187 4.084 0.282
C -0.152 0.902 -0.140
C 2.238 -5.410 -3.223
N 2.923 -2.307 -2.549
H -0.500 3.754 -0.079
C -1.415 2.387 1.361
C -0.132 1.878 2.039
H -2.693 1.443 2.809
C 0.799 1.572 0.880
H 0.167 1.426 5.409
C -0.707 2.911 4.124
C -0.814 1.686 5.019
H -1.124 -3.333 -3.944
H 3.885 -0.495 -2.326
N 0.858 -1.400 -2.307
H 1.222 2.499 0.478
H -0.894 -5.041 -4.335
H -0.738 -3.983 -0.937
N 2.998 -0.963 -2.311
H 2.242 1.378 -1.513
N -2.033 3.262 3.599
N 0.358 2.712 3.118
H -0.059 -0.181 -0.056
Si 0.866 -4.226 -2.797
C 0.009 -4.727 -1.218
H 1.849 -6.418 -3.374
H -0.497 -5.687 -1.334
H 2.981 -5.445 -2.427
H -1.491 1.899 5.844
H -0.532 0.761 -2.254
C -1.596 1.324 0.274
N 1.511 0.891 -2.006
H -2.136 0.464 0.673
H 0.104 -3.811 -5.116
H 0.721 -4.816 -0.397
H -1.208 0.823 4.484
H -2.169 1.695 -0.579
H -2.036 4.237 3.334
H 0.629 3.614 2.744
C 1.620 -2.530 -2.539
C -1.240 3.763 0.719
H 2.746 -5.101 -4.137
C -2.476 2.455 2.458

O=C(CCF)O/N=C/c1ccc(C(F)(F)F)cc1, C11H9F4NO2

Harmonic vibrations (cm^-1): 7, 17, 25, 34, 52, 78, 107, 124, 152, 195, 206, 226, 274, 302, 352, 396, 402, 421, 438, 461, 520, 537, 585, 593, 608, 643, 675, 699, 754, 776, 852, 854, 864, 889, 937, 963, 970, 988, 1004, 1025, 1037, 1071, 1090, 1114, 1128, 1170, 1182, 1202, 1210, 1241, 1247, 1288, 1333, 1343, 1360, 1375, 1398, 1432, 1443, 1460, 1515, 1559, 1620, 1669, 1673, 1847, 3061, 3079, 3128, 3128, 3143, 3186, 3201, 3216, 3221
Zero-point energy: 119.2 kcal/mol
Entropy at 298.15 K (vibrations below 60 cm^-1 counted as 60): 555.7 J/(mol K)
Rotational constants (GHz): 1.568, 0.109, 0.107

27
O=C(CCF)O/N=C/c1ccc(C(F)(F)F)cc1 C11H9F4NO2
F 5.339 -2.201 0.052
C 0.444 0.711 0.103
H -1.490 -1.188 0.146
H 4.705 -3.248 1.644
C -3.558 1.111 -1.244
F -5.843 0.710 -0.881
H 1.098 1.575 0.024
C 4.187 -1.167 1.830
H -3.019 3.123 -1.748
H 4.129 -1.130 2.920
H 6.095 -2.159 1.910
C -3.134 -0.107 -0.712
H -0.688 2.870 -0.955
C 2.791 -1.429 1.322
H -3.826 -0.934 -0.644
C -1.833 -0.252 -0.268
C -1.375 2.037 -0.888
O 2.215 -0.242 0.960
F -5.127 0.561 -2.902
C -4.966 1.226 -1.749
N 0.866 -0.396 0.579
C -0.943 0.826 -0.354
C 5.129 -2.271 1.422
O 2.262 -2.497 1.263
F -5.322 2.493 -1.973
C -2.684 2.184 -1.336
H 4.548 -0.203 1.480

CS[C@@H]1CN[C@@H](N(C)C(=O)O)C[C@H]1Oc1ccccn1, C13H19N3O3S

Harmonic vibrations (cm^-1): 4, 30, 35, 43, 51, 74, 86, 124, 144, 153, 163, 175, 204, 206, 232, 251, 288, 318, 332, 364, 388, 418, 424, 484, 503, 519, 533, 540, 551, 602, 629, 644, 672, 741, 749, 780, 792, 793, 822, 849, 874, 880, 905, 946, 974, 980, 988, 1003, 1006, 1008, 1044, 1048, 1062, 1080, 1106, 1121, 1124, 1138, 1143, 1160, 1163, 1190, 1209, 1235, 1262, 1281, 1287, 1302, 1316, 1326, 1333, 1343, 1346, 1361, 1389, 1398, 1407, 1428, 1447, 1471, 1476, 1480, 1485, 1493, 1496, 1508, 1510, 1515, 1536, 1621, 1649, 1792, 2964, 3043, 3046, 3048, 3051, 3059, 3068, 3103, 3122, 3124, 3130, 3144, 3173, 3180, 3194, 3217, 3223, 3513, 3812
Zero-point energy: 202.4 kcal/mol
Entropy at 298.15 K (vibrations below 60 cm^-1 counted as 60): 610.6 J/(mol K)
Rotational constants (GHz): 0.354, 0.203, 0.143

39
CS[C@@H]1CN[C@@H](N(C)C(=O)O)C[C@H]1Oc1ccccn1 C13H19N3O3S
H -1.961 1.271 -1.463
H -1.110 1.883 4.225
S -1.648 -1.406 -2.522
H -3.541 -2.491 -3.402
H -0.399 2.208 0.180
N -2.135 1.087 0.662
C -0.748 1.472 0.908
C 4.652 -1.636 -1.436
H -1.850 -1.469 -0.135
H 0.133 0.759 3.666
H -2.720 1.906 0.779
O -0.415 4.109 1.233
H 5.706 -1.593 -1.662
C 2.651 -2.854 -0.940
H -3.355 0.369 -0.858
O -0.362 3.967 3.475
C 3.999 -2.853 -1.223
H -0.170 -0.499 1.553
O 0.677 -1.658 -0.603
H 0.360 0.240 -1.346
H -4.058 -1.096 -2.449
H -1.565 0.505 3.199
C 0.124 0.229 0.797
C -2.298 0.564 -0.691
C -1.498 -0.724 -0.852
N 2.592 -0.454 -1.073
C 1.997 -1.616 -0.878
H 1.169 0.497 0.947
C 3.907 -0.477 -1.353
C -3.369 -1.936 -2.483
C -0.464 3.414 2.401
H 4.366 0.489 -1.513
H 4.541 -3.786 -1.283
N -0.642 2.085 2.217
H 2.090 -3.761 -0.776
C -0.801 1.253 3.399
C -0.035 -0.419 -0.570
H -3.544 -2.597 -1.636
H -0.273 5.021 1.508